## Geometry and vibrations of CC(=O)Nc1ccccc1C(=O)Nc1ccco1, C13H12N2O3, calculated (gas phase, Å, at the energy minimum)

Harmonic vibrations (cm^-1): 26, 37, 48, 59, 70, 87, 98, 136, 176, 224, 242, 273, 318, 340, 382, 399, 423, 489, 510, 539, 557, 601, 605, 660, 663, 676, 712, 727, 760, 769, 772, 804, 814, 855, 877, 890, 898, 907, 971, 976, 981, 1011, 1024, 1026, 1059, 1071, 1099, 1109, 1162, 1178, 1184, 1236, 1259, 1265, 1274, 1300, 1331, 1342, 1406, 1409, 1476, 1486, 1497, 1499, 1561, 1566, 1586, 1636, 1645, 1660, 1714, 1761, 3055, 3130, 3168, 3180, 3193, 3212, 3257, 3266, 3302, 3311, 3503, 3647
Zero-point energy: 146.4 kcal/mol
Entropy at 298.15 K (vibrations below 60 cm^-1 counted as 60): 540.8 J/(mol K)
Rotational constants (GHz): 0.726, 0.234, 0.182

30
CC(=O)Nc1ccccc1C(=O)Nc1ccco1
H -2.405 1.100 3.037
H 4.044 -1.564 -4.034
C -3.581 0.107 0.010
H -2.378 -0.672 -1.566
H -4.504 -0.009 -0.538
C 1.723 0.935 3.773
H 2.132 -0.590 -5.729
C -1.168 -0.126 0.123
H 2.200 0.023 3.421
N 0.125 -0.359 -1.897
H 2.868 -1.450 -1.542
O -0.551 1.633 4.005
H 1.773 0.989 4.856
C 2.454 -1.164 -2.489
H -4.511 0.895 1.776
C 1.214 -0.659 -2.699
C -2.376 -0.251 -0.570
C -1.183 0.341 1.456
C 0.277 1.029 3.351
O 0.993 -0.393 -4.007
C -2.402 0.721 2.030
N 0.019 0.401 2.158
C 0.114 -0.491 -0.539
H -0.655 0.077 -2.356
C -3.581 0.604 1.309
O 1.110 -0.877 0.064
H 2.263 1.787 3.360
C 2.142 -0.744 -4.668
H 0.786 -0.073 1.697
C 3.056 -1.217 -3.792